## Computed proton affinities of CN(C)N1CCC(S(C)(=O)=O)C1 (gas phase, 298.15 K, ±2 kJ/mol)

ion formed: atom, proton affinity (kJ/mol)
C[NH+](C)N1CCC(S(C)(=O)=O)C1: N, 980.1
CN(C)[NH+]1CCC(S(C)(=O)=O)C1: N, 966.1